# Bonds broken and formed, computed (isolated molecules, 298.15 K, bond dissociation enthalpies in kJ/mol, ±2 kJ/mol)

Fc1cnc(F)cn1 + Cl -> Fc1cnc(Cl)cn1 + F: ΔH -4 kJ/mol
  broken: C-F in Fc1cnc(F)cn1 524, Cl-H in Cl 431
  formed: C-Cl in Fc1cnc(Cl)cn1 389, F-H in F 570

Fc1cnc(S)cn1 + ClCl -> Cl + Fc1ncc(S)nc1Cl: ΔH -116 kJ/mol
  broken: H-C in Fc1cnc(S)cn1 456, Cl-Cl in ClCl 242
  formed: H-Cl in Cl 431, C-Cl in Fc1ncc(S)nc1Cl 383